# Computed bond dissociation enthalpies (isolated molecules, 298.15 K, machine-learned potential, ±0.6 kcal/mol)

## O=C(O)c1ccc2ccc([N+](=O)[O-])cc2n1

bond	radicals formed	bond dissociation enthalpy (kcal/mol)
C-O	O=[C]c1ccc2ccc([N+](=O)[O-])cc2n1 + hydroxyl radical, [OH]	112.7
C-C	O=[C]O + O=[N+]([O-])c1ccc2cc[c]nc2c1	100.9
O-H	[O]C(=O)c1ccc2ccc([N+](=O)[O-])cc2n1 + hydrogen atom, [H]	113.1
C-H	O=C(O)c1[c]cc2ccc([N+](=O)[O-])cc2n1 + hydrogen atom, [H]	116.3
C-H	O=C(O)c1c[c]c2ccc([N+](=O)[O-])cc2n1 + hydrogen atom, [H]	113.4
C-H	O=C(O)c1ccc2[c]cc([N+](=O)[O-])cc2n1 + hydrogen atom, [H]	114.1
C-H	O=C(O)c1ccc2c[c]c([N+](=O)[O-])cc2n1 + hydrogen atom, [H]	116.1
C-H	O=C(O)c1ccc2ccc([N+](=O)[O-])[c]c2n1 + hydrogen atom, [H]	118.0
C-N	O=C(O)c1ccc2cc[c]cc2n1 + O=[N+][O-]	71.7

## O=C(O)c1ccc2cccnc2c1

bond	radicals formed	bond dissociation enthalpy (kcal/mol)
C-O	O=[C]c1ccc2cccnc2c1 + hydroxyl radical, [OH]	109.5
C-C	O=[C]O + [c]1ccc2cccnc2c1	106.6
O-H	[O]C(=O)c1ccc2cccnc2c1 + hydrogen atom, [H]	109.8
C-H	O=C(O)c1[c]cc2cccnc2c1 + hydrogen atom, [H]	114.7
C-H	O=C(O)c1c[c]c2cccnc2c1 + hydrogen atom, [H]	113.2
C-H	O=C(O)c1ccc2[c]ccnc2c1 + hydrogen atom, [H]	112.6
C-H	O=C(O)c1ccc2c[c]cnc2c1 + hydrogen atom, [H]	113.4
C-H	O=C(O)c1ccc2cc[c]nc2c1 + hydrogen atom, [H]	106.4
C-H	O=C(O)c1[c]c2ncccc2cc1 + hydrogen atom, [H]	116.1

## O=Cc1ccc2ccc(Br)cc2n1

bond	radicals formed	bond dissociation enthalpy (kcal/mol)
C-C	formyl radical, [CH]=O + Brc1ccc2cc[c]nc2c1	93.0
C-Br	O=Cc1ccc2cc[c]cc2n1 + bromine atom, [Br]	81.8
C-H	O=[C]c1ccc2ccc(Br)cc2n1 + hydrogen atom, [H]	93.6
C-H	O=Cc1[c]cc2ccc(Br)cc2n1 + hydrogen atom, [H]	115.5
C-H	O=Cc1c[c]c2ccc(Br)cc2n1 + hydrogen atom, [H]	112.8
C-H	O=Cc1ccc2[c]cc(Br)cc2n1 + hydrogen atom, [H]	113.3
C-H	O=Cc1ccc2c[c]c(Br)cc2n1 + hydrogen atom, [H]	114.5
C-H	O=Cc1ccc2ccc(Br)[c]c2n1 + hydrogen atom, [H]	116.3